# Tautomeric equilibria, calculated (isolated molecules, 298.15 K, ±1.4 to 3 kJ/mol)

{"tautomer_a": "CNC(C)(C)c1c(Cl)oc([N+](=O)[O-])c1N", "tautomer_b": "CNC(C)(C)C1=C(Cl)OC(=[N+]([O-])O)C1=N", "delta_h_a_to_b_kj_per_mol": 83, "delta_g_a_to_b_kj_per_mol": 81, "b_at_equilibrium": "<1"}
{"tautomer_a": "CNC(C)(C)c1c(Cl)oc([N+](=O)[O-])c1N", "tautomer_b": "CNC(C)(C)C1=C(Cl)OC([N+](=O)[O-])C1=N", "delta_h_a_to_b_kj_per_mol": 44, "delta_g_a_to_b_kj_per_mol": 43, "b_at_equilibrium": "<1"}
{"tautomer_a": "[N-]=[N+]=NC(=O)CCO", "tautomer_b": "[N-]=[N+]=NC(O)=CCO", "delta_h_a_to_b_kj_per_mol": 81, "delta_g_a_to_b_kj_per_mol": 80, "b_at_equilibrium": "<1"}
{"tautomer_a": "C=CSC(C=C)C(N)=O", "tautomer_b": "C=CSC(C=C)=C(N)O", "delta_h_a_to_b_kj_per_mol": 48, "delta_g_a_to_b_kj_per_mol": 50, "b_at_equilibrium": "<1"}
{"tautomer_a": "C=CSC(C=C)C(N)=O", "tautomer_b": "C=CSC(C=C)C(=N)O", "delta_h_a_to_b_kj_per_mol": 52, "delta_g_a_to_b_kj_per_mol": 52, "b_at_equilibrium": "<1"}
{"tautomer_a": "NC(=O)CC(O)C(O)c1ccc(C(F)(F)F)cc1", "tautomer_b": "NC(O)=CC(O)C(O)c1ccc(C(F)(F)F)cc1", "delta_h_a_to_b_kj_per_mol": 102, "delta_g_a_to_b_kj_per_mol": 103, "b_at_equilibrium": "<1"}
{"tautomer_a": "NC(=O)CC(O)C(O)c1ccc(C(F)(F)F)cc1", "tautomer_b": "N=C(O)CC(O)C(O)c1ccc(C(F)(F)F)cc1", "delta_h_a_to_b_kj_per_mol": 69, "delta_g_a_to_b_kj_per_mol": 70, "b_at_equilibrium": "<1"}
{"tautomer_a": "O=C1CCCCN1", "tautomer_b": "OC1=NCCCC1", "delta_h_a_to_b_kj_per_mol": 40, "delta_g_a_to_b_kj_per_mol": 41, "b_at_equilibrium": "<1"}
{"tautomer_a": "O=C1CCCCN1", "tautomer_b": "OC1=CCCCN1", "delta_h_a_to_b_kj_per_mol": 92, "delta_g_a_to_b_kj_per_mol": 92, "b_at_equilibrium": "<1"}
{"tautomer_a": "CC(=O)C(=O)n1ncc(C#N)c1C", "tautomer_b": "C=C(O)C(=O)n1ncc(C#N)c1C", "delta_h_a_to_b_kj_per_mol": 20, "delta_g_a_to_b_kj_per_mol": 27, "b_at_equilibrium": "<1"}
{"tautomer_a": "CS(=O)C=NC(=O)CCCO", "tautomer_b": "CS(=O)C=NC(O)=CCCO", "delta_h_a_to_b_kj_per_mol": 56, "delta_g_a_to_b_kj_per_mol": 53, "b_at_equilibrium": "<1"}
{"tautomer_a": "CC(=O)Nc1cc(C#N)cc([N+](=O)[O-])c1", "tautomer_b": "C=C(O)Nc1cc(C#N)cc([N+](=O)[O-])c1", "delta_h_a_to_b_kj_per_mol": 99, "delta_g_a_to_b_kj_per_mol": 101, "b_at_equilibrium": "<1"}